**Reaction enthalpies from bond strengths, calculated (isolated molecules, 298.15 K, bond dissociation enthalpies in kJ/mol, machine-learned potential, ±2 kJ/mol)**

COC(=O)CSCS(C)(=O)=O + Cl -> COC(=O)C(Cl)SCS(C)(=O)=O + [H][H]
Broken: C-H in COC(=O)CSCS(C)(=O)=O 375.8, Cl-H in Cl 431.1
Formed: C-Cl in COC(=O)C(Cl)SCS(C)(=O)=O 284.0, H-H in [H][H] 435.4
ΔH = 806.9 - 719.4 = 87.5 kJ/mol